# Heats of reaction (computed, gas phase, 298.15 K, ±3 kJ/mol)

reaction	type	heat of reaction (kJ/mol)
CC(N)C(=O)OCC#N + methane (C) = CC(C)N + N#CCOC=O	exchange of groups with methane	39.9
CC(N)C(=O)OCC#N + water (O) = alanine (CC(N)C(=O)O) + N#CCO	hydrolysis of the C(=O)-O bond	10.3
CC(N)C(=O)OCC#N + chlorine (ClCl) = N#CCOC(=O)C(N)CCl + hydrogen chloride (Cl)	chlorination of a saturated carbon	-116.7
CC(N)C(=O)OCC#N + methane (C) = acetonitrile (CC#N) + COC(=O)C(C)N	exchange of groups with methane	-11.2
CC(N)C(=O)OCCO = C=COC(=O)C(C)N + water (O)	loss of water	37.9
CC(N)C(=O)OCCO = CC(N)C(=O)OCC=O + hydrogen ([H][H])	loss of hydrogen from the alcohol	82.6
CC(N)C(=O)OCCO + water (O) = alanine (CC(N)C(=O)O) + ethylene glycol (OCCO)	hydrolysis of the C(=O)-O bond	16.1
CC(N)C(=O)OCCO + chlorine (ClCl) = NC(CCl)C(=O)OCCO + hydrogen chloride (Cl)	chlorination of a saturated carbon	-117.1
CC(N)C(=O)OCO + chlorine (ClCl) = CC(N)(Cl)C(=O)OCO + hydrogen chloride (Cl)	chlorination of a saturated carbon	-135.7
CC(N)C(=O)OCO + chlorine (ClCl) = NC(CCl)C(=O)OCO + hydrogen chloride (Cl)	chlorination of a saturated carbon	-116.8
CC(N)C(=O)OCO + water (O) = alanine (CC(N)C(=O)O) + OCO	hydrolysis of the C(=O)-O bond	14.7
CC(N)C(=O)OCO = CC(N)C(=O)OC=O + hydrogen ([H][H])	loss of hydrogen from the alcohol	62.2
CC(N)C(=O)OCS + chlorine (ClCl) = CC(N)(Cl)C(=O)OCS + hydrogen chloride (Cl)	chlorination of a saturated carbon	-136.4
CC(N)C(=O)OCS + water (O) = alanine (CC(N)C(=O)O) + OCS	hydrolysis of the C(=O)-O bond	13.6
CC(N)C(=O)OCS + methane (C) = ethane (CC) + NCC(=O)OCS	exchange of groups with methane	21.2
CC(N)C(=O)OCS + methane (C) = CC(=O)OCS + ethylamine (CCN)	exchange of groups with methane	20.2
CCC(N)C(=O)OC + methane (C) = CCC(C)N + methyl formate (COC=O)	exchange of groups with methane	37.0
CCC(N)C(=O)OC + water (O) = CCC(N)C(=O)O + methanol (CO)	hydrolysis of the C(=O)-O bond	20.8
CCC(N)C(=O)OC + chlorine (ClCl) = COC(=O)C(N)C(C)Cl + hydrogen chloride (Cl)	chlorination of a saturated carbon	-131.4
CCC(N)C(=O)OC + chlorine (ClCl) = CCC(N)C(=O)OCCl + hydrogen chloride (Cl)	chlorination of a saturated carbon	-119.3
CCC(N)C(=O)OCF + chlorine (ClCl) = CC(Cl)C(N)C(=O)OCF + hydrogen chloride (Cl)	chlorination of a saturated carbon	-130.5
CCC(N)C(=O)OCF + methane (C) = CC(=O)OCF + CCCN	exchange of groups with methane	20.4
CCC(N)C(=O)OCF + chlorine (ClCl) = CCC(N)C(=O)OC(F)Cl + hydrogen chloride (Cl)	chlorination of a saturated carbon	-120.1
CCC(N)C(=O)OCF + water (O) = CCC(N)C(=O)O + OCF	hydrolysis of the C(=O)-O bond	-0.2
CCC(N)C(=O)OCS + methane (C) = ethane (CC) + CC(N)C(=O)OCS	exchange of groups with methane	11.2
CCC(N)C(=O)OCS + chlorine (ClCl) = CCC(N)(Cl)C(=O)OCS + hydrogen chloride (Cl)	chlorination of a saturated carbon	-136.4
CCC(N)C(=O)OCS + water (O) = CCC(N)C(=O)O + OCS	hydrolysis of the C(=O)-O bond	13.7
CCC(N)C(=O)OCS + chlorine (ClCl) = CCC(N)C(=O)OC(S)Cl + hydrogen chloride (Cl)	chlorination of a saturated carbon	-105.3
CCCOC(=O)C(N)O + chlorine (ClCl) = NC(O)C(=O)OCCCCl + hydrogen chloride (Cl)	chlorination of a saturated carbon	-118.9
CCCOC(=O)C(N)O + methane (C) = CCCOC(C)=O + NCO	exchange of groups with methane	18.3
CCCOC(=O)C(N)O = CCCOC(=O)C(N)=O + hydrogen ([H][H])	loss of hydrogen from the alcohol	18.8
CCCOC(=O)C(N)O + water (O) = 1-propanol (CCCO) + NC(O)C(=O)O	hydrolysis of the C(=O)-O bond	18.5
CCCOC(=O)C(N)S + methane (C) = ethane (CC) + CCOC(=O)C(N)S	exchange of groups with methane	10.8
CCCOC(=O)C(N)S + water (O) = 1-propanol (CCCO) + NC(S)C(=O)O	hydrolysis of the C(=O)-O bond	23.4
CCCOC(=O)C(N)S + chlorine (ClCl) = NC(S)C(=O)OCCCCl + hydrogen chloride (Cl)	chlorination of a saturated carbon	-118.7
CCCOC(=O)C(N)S + chlorine (ClCl) = CCC(Cl)OC(=O)C(N)S + hydrogen chloride (Cl)	chlorination of a saturated carbon	-127.6
CCOC(=O)C(N)Br + chlorine (ClCl) = CC(Cl)OC(=O)C(N)Br + hydrogen chloride (Cl)	chlorination of a saturated carbon	-124.9
CCOC(=O)C(N)Br + hydrogen chloride (Cl) = CCOC(=O)C(N)Cl + hydrogen bromide (Br)	exchange of bromine for chlorine	11.7
CCOC(=O)C(N)Br + chlorine (ClCl) = CCOC(=O)C(N)(Cl)Br + hydrogen chloride (Cl)	chlorination of a saturated carbon	-97.6
CCOC(=O)C(N)Br + water (O) = ethanol (CCO) + NC(Br)C(=O)O	hydrolysis of the C(=O)-O bond	24.7
CCOC(=O)C(N)C#N + water (O) = CCOC(=O)C(N)C(N)=O	addition of water to the C≡N bond	-97.8
CCOC(=O)C(N)C#N + chlorine (ClCl) = CCOC(=O)C(N)(Cl)C#N + hydrogen chloride (Cl)	chlorination of a saturated carbon	-114.5
CCOC(=O)C(N)C#N + chlorine (ClCl) = CC(Cl)OC(=O)C(N)C#N + hydrogen chloride (Cl)	chlorination of a saturated carbon	-123.7
CCOC(=O)C(N)C#N + methane (C) = ethyl acetate (CCOC(C)=O) + N#CCN	exchange of groups with methane	-0.5
CCOC(=O)C(N)CC + chlorine (ClCl) = CCC(N)C(=O)OCCCl + hydrogen chloride (Cl)	chlorination of a saturated carbon	-114.2
CCOC(=O)C(N)CC + chlorine (ClCl) = CCOC(=O)C(N)C(C)Cl + hydrogen chloride (Cl)	chlorination of a saturated carbon	-131.8
CCOC(=O)C(N)CC + methane (C) = propane (CCC) + CCOC(=O)CN	exchange of groups with methane	21.4
CCOC(=O)C(N)CC + water (O) = CCC(N)C(=O)O + ethanol (CCO)	hydrolysis of the C(=O)-O bond	20.5